Bond lengths and angles (calculated, gas phase, atoms numbered as in the SMILES, hydrogens last)

**CC(=O)N/C(=C(\C)F)c1ccc(C)c2cc(NC(C)=O)nnc12**

| bond | length (Å) |
| --- | --- |
| C1-C2 | 1.510 |
| C2=O3 | 1.217 |
| C2-N4 | 1.367 |
| N4-C5 | 1.417 |
| C5=C6 | 1.338 |
| C6-C7 | 1.479 |
| C6-F8 | 1.350 |
| C5-C9 | 1.480 |
| C9:C10 | 1.371 |
| C10:C11 | 1.416 |
| C11:C12 | 1.369 |
| C12-C13 | 1.499 |
| C12:C14 | 1.428 |
| C14:C15 | 1.400 |
| C15:C16 | 1.378 |
| C16-N17 | 1.393 |
| N17-C18 | 1.371 |
| C18-C19 | 1.508 |
| C18=O20 | 1.215 |
| C16:N21 | 1.354 |
| N21:N22 | 1.300 |
| N22:C23 | 1.358 |
| C23:C9 | 1.432 |
| C23:C14 | 1.417 |
| C1-H24 | 1.088 |
| C1-H25 | 1.087 |
| C1-H26 | 1.088 |
| N4-H27 | 1.009 |
| C7-H28 | 1.085 |
| C7-H29 | 1.089 |
| C7-H30 | 1.089 |
| C10-H31 | 1.080 |
| C11-H32 | 1.082 |
| C13-H33 | 1.091 |
| C13-H34 | 1.090 |
| C13-H35 | 1.087 |
| C15-H36 | 1.077 |
| N17-H37 | 1.007 |
| C19-H38 | 1.088 |
| C19-H39 | 1.085 |
| C19-H40 | 1.090 |

| angle | value (degrees) |
| --- | --- |
| C1-C2-O3 | 122.0 |
| C1-C2-N4 | 114.6 |
| O3-C2-N4 | 123.4 |
| C2-N4-C5 | 123.2 |
| N4-C5-C6 | 118.9 |
| N4-C5-C9 | 117.6 |
| C6-C5-C9 | 123.4 |
| C5-C6-C7 | 128.5 |
| C5-C6-F8 | 118.8 |
| C7-C6-F8 | 112.7 |
| C5-C9-C10 | 121.7 |
| C5-C9-C23 | 120.9 |
| C10-C9-C23 | 117.4 |
| C9-C10-C11 | 121.7 |

**C[S@@](=O)N[C@@H](C(=O)O)C1CCC1**

| bond | length (Å) |
| --- | --- |
| C1-S2 | 1.791 |
| S2=O3 | 1.471 |
| S2-N4 | 1.685 |
| N4-C5 | 1.460 |
| C5-C6 | 1.514 |
| C6=O7 | 1.203 |
| C6-O8 | 1.342 |
| C5-C9 | 1.527 |
| C9-C10 | 1.542 |
| C10-C11 | 1.545 |
| C11-C12 | 1.545 |
| C12-C9 | 1.545 |
| C1-H13 | 1.086 |
| C1-H14 | 1.086 |
| C1-H15 | 1.089 |
| N4-H16 | 1.020 |
| C5-H17 | 1.092 |
| O8-H18 | 0.966 |
| C9-H19 | 1.091 |
| C10-H20 | 1.089 |
| C10-H21 | 1.087 |
| C11-H22 | 1.089 |
| C11-H23 | 1.087 |
| C12-H24 | 1.087 |
| C12-H25 | 1.089 |

| angle | value (degrees) |
| --- | --- |
| C1-S2-O3 | 105.9 |
| C1-S2-N4 | 94.0 |
| O3-S2-N4 | 111.7 |
| S2-N4-C5 | 112.5 |
| N4-C5-C6 | 109.7 |
| N4-C5-C9 | 111.9 |
| C6-C5-C9 | 108.6 |
| C5-C6-O7 | 124.1 |
| C5-C6-O8 | 112.2 |
| O7-C6-O8 | 123.6 |
| C5-C9-C10 | 118.4 |
| C5-C9-C12 | 119.1 |
| C10-C9-C12 | 88.6 |
| C9-C10-C11 | 88.1 |

**C[S@@](=O)N[C@H](C(=O)O)C1CCC1**

| bond | length (Å) |
| --- | --- |
| C1-S2 | 1.792 |
| S2=O3 | 1.475 |
| S2-N4 | 1.691 |
| N4-C5 | 1.462 |
| C5-C6 | 1.516 |
| C6=O7 | 1.203 |
| C6-O8 | 1.341 |
| C5-C9 | 1.520 |
| C9-C10 | 1.546 |
| C10-C11 | 1.544 |
| C11-C12 | 1.545 |
| C12-C9 | 1.542 |
| C1-H13 | 1.087 |
| C1-H14 | 1.087 |
| C1-H15 | 1.088 |
| N4-H16 | 1.016 |
| C5-H17 | 1.090 |
| O8-H18 | 0.966 |
| C9-H19 | 1.092 |
| C10-H20 | 1.087 |
| C10-H21 | 1.090 |
| C11-H22 | 1.087 |
| C11-H23 | 1.089 |
| C12-H24 | 1.087 |
| C12-H25 | 1.091 |

| angle | value (degrees) |
| --- | --- |
| C1-S2-O3 | 105.0 |
| C1-S2-N4 | 96.3 |
| O3-S2-N4 | 110.4 |
| S2-N4-C5 | 115.4 |
| N4-C5-C6 | 110.2 |
| N4-C5-C9 | 109.8 |
| C6-C5-C9 | 109.6 |
| C5-C6-O7 | 124.0 |
| C5-C6-O8 | 112.3 |
| O7-C6-O8 | 123.7 |
| C5-C9-C10 | 119.3 |
| C5-C9-C12 | 117.6 |
| C10-C9-C12 | 88.4 |
| C9-C10-C11 | 87.9 |

**FC(F)(F)/C(=C/c1ccccc1)C1CC1**

| bond | length (Å) |
| --- | --- |
| F1-C2 | 1.342 |
| C2-F3 | 1.336 |
| C2-F4 | 1.343 |
| C2-C5 | 1.505 |
| C5=C6 | 1.341 |
| C6-C7 | 1.469 |
| C7:C8 | 1.398 |
| C8:C9 | 1.389 |
| C9:C10 | 1.391 |
| C10:C11 | 1.391 |
| C11:C12 | 1.389 |
| C5-C13 | 1.486 |
| C13-C14 | 1.511 |
| C14-C15 | 1.499 |
| C12:C7 | 1.398 |
| C15-C13 | 1.501 |
| C6-H16 | 1.083 |
| C8-H17 | 1.082 |
| C9-H18 | 1.081 |
| C10-H19 | 1.081 |
| C11-H20 | 1.081 |
| C12-H21 | 1.080 |
| C13-H22 | 1.083 |
| C14-H23 | 1.079 |
| C14-H24 | 1.079 |
| C15-H25 | 1.079 |
| C15-H26 | 1.079 |

| angle | value (degrees) |
| --- | --- |
| F1-C2-F3 | 107.0 |
| F1-C2-F4 | 106.5 |
| F1-C2-C5 | 110.6 |
| F3-C2-F4 | 106.6 |
| F3-C2-C5 | 113.5 |
| F4-C2-C5 | 112.2 |
| C2-C5-C6 | 118.4 |
| C2-C5-C13 | 114.3 |
| C6-C5-C13 | 127.3 |
| C5-C6-C7 | 127.5 |
| C6-C7-C8 | 118.8 |
| C6-C7-C12 | 122.5 |
| C8-C7-C12 | 118.7 |
| C7-C8-C9 | 120.8 |